# Bond lengths and angles (computed, isolated molecules, atoms numbered as in the SMILES, hydrogens last)

## O[C@@H](c1cccc(F)c1)[C@]12CCCN[C@H]1CCC2

| bond | length (Å) |
| --- | --- |
| O1-C2 | 1.427 |
| C2-C3 | 1.512 |
| C3:C4 | 1.394 |
| C4:C5 | 1.391 |
| C5:C6 | 1.390 |
| C6:C7 | 1.384 |
| C7-F8 | 1.345 |
| C7:C9 | 1.381 |
| C2-C10 | 1.538 |
| C10-C11 | 1.536 |
| C11-C12 | 1.526 |
| C12-C13 | 1.519 |
| C13-N14 | 1.457 |
| N14-C15 | 1.459 |
| C15-C16 | 1.543 |
| C16-C17 | 1.544 |
| C17-C18 | 1.541 |
| C9:C3 | 1.395 |
| C15-C10 | 1.541 |
| C18-C10 | 1.532 |
| O1-H19 | 0.959 |
| C2-H20 | 1.094 |
| C4-H21 | 1.082 |
| C5-H22 | 1.081 |
| C6-H23 | 1.079 |
| C9-H24 | 1.080 |
| C11-H25 | 1.094 |
| C11-H26 | 1.091 |
| C12-H27 | 1.091 |
| C12-H28 | 1.091 |
| C13-H29 | 1.090 |
| C13-H30 | 1.100 |
| N14-H31 | 1.010 |
| C15-H32 | 1.090 |
| C16-H33 | 1.089 |
| C16-H34 | 1.090 |
| C17-H35 | 1.088 |
| C17-H36 | 1.089 |
| C18-H37 | 1.090 |
| C18-H38 | 1.090 |

| angle | value (degrees) |
| --- | --- |
| O1-C2-C3 | 110.8 |
| O1-C2-C10 | 107.2 |
| C3-C2-C10 | 113.7 |
| C2-C3-C4 | 120.5 |
| C2-C3-C9 | 120.3 |
| C4-C3-C9 | 119.2 |
| C3-C4-C5 | 120.7 |
| C4-C5-C6 | 120.4 |
| C5-C6-C7 | 117.9 |
| C6-C7-F8 | 118.5 |
| C6-C7-C9 | 122.9 |
| F8-C7-C9 | 118.6 |
| C7-C9-C3 | 118.9 |
| C2-C10-C11 | 111.3 |

## CC[C@H]1C=C[C@H](C)C=C1

| bond | length (Å) |
| --- | --- |
| C1-C2 | 1.522 |
| C2-C3 | 1.540 |
| C3-C4 | 1.499 |
| C4=C5 | 1.333 |
| C5-C6 | 1.499 |
| C6-C7 | 1.532 |
| C6-C8 | 1.499 |
| C8=C9 | 1.333 |
| C9-C3 | 1.499 |
| C1-H10 | 1.089 |
| C1-H11 | 1.090 |
| C1-H12 | 1.090 |
| C2-H13 | 1.093 |
| C2-H14 | 1.093 |
| C3-H15 | 1.097 |
| C4-H16 | 1.085 |
| C5-H17 | 1.085 |
| C6-H18 | 1.097 |
| C7-H19 | 1.090 |
| C7-H20 | 1.090 |
| C7-H21 | 1.090 |
| C8-H22 | 1.085 |
| C9-H23 | 1.085 |

| angle | value (degrees) |
| --- | --- |
| C1-C2-C3 | 113.5 |
| C2-C3-C4 | 111.3 |
| C2-C3-C9 | 111.3 |
| C4-C3-C9 | 111.6 |
| C3-C4-C5 | 124.2 |
| C4-C5-C6 | 124.1 |
| C5-C6-C7 | 110.7 |
| C5-C6-C8 | 111.7 |
| C7-C6-C8 | 110.7 |
| C6-C8-C9 | 124.1 |
| C8-C9-C3 | 124.2 |

## CS[C@@H]1C[C@@H](C=O)[C@H](N)C[C@H](NC[C@H]2CCCN2)C[C@H]1[Si](C)(C)C

| bond | length (Å) |
| --- | --- |
| C1-S2 | 1.800 |
| S2-C3 | 1.818 |
| C3-C4 | 1.536 |
| C4-C5 | 1.528 |
| C5-C6 | 1.520 |
| C6=O7 | 1.209 |
| C5-C8 | 1.540 |
| C8-N9 | 1.471 |
| C8-C10 | 1.538 |
| C10-C11 | 1.522 |
| C11-N12 | 1.459 |
| N12-C13 | 1.450 |
| C13-C14 | 1.517 |
| C14-C15 | 1.543 |
| C15-C16 | 1.528 |
| C16-C17 | 1.525 |
| C17-N18 | 1.469 |
| C11-C19 | 1.536 |
| C19-C20 | 1.539 |
| C20-Si21 | 1.890 |
| Si21-C22 | 1.870 |
| Si21-C23 | 1.872 |
| Si21-C24 | 1.869 |
| C20-C3 | 1.559 |
| N18-C14 | 1.484 |
| C1-H25 | 1.089 |
| C1-H26 | 1.088 |
| C1-H27 | 1.087 |
| C3-H28 | 1.096 |
| C4-H29 | 1.091 |
| C4-H30 | 1.091 |
| C5-H31 | 1.098 |
| C6-H32 | 1.099 |
| C8-H33 | 1.095 |
| N9-H34 | 1.015 |
| N9-H35 | 1.012 |
| C10-H36 | 1.094 |
| C10-H37 | 1.091 |
| C11-H38 | 1.096 |
| N12-H39 | 1.015 |
| C13-H40 | 1.100 |
| C13-H41 | 1.094 |
| C14-H42 | 1.091 |
| C15-H43 | 1.088 |
| C15-H44 | 1.093 |
| C16-H45 | 1.092 |
| C16-H46 | 1.089 |
| C17-H47 | 1.092 |
| C17-H48 | 1.088 |
| N18-H49 | 1.010 |
| C19-H50 | 1.093 |
| C19-H51 | 1.090 |
| C20-H52 | 1.098 |
| C22-H53 | 1.091 |
| C22-H54 | 1.092 |
| C22-H55 | 1.092 |
| C23-H56 | 1.091 |
| C23-H57 | 1.092 |
| C23-H58 | 1.091 |
| C24-H59 | 1.092 |
| C24-H60 | 1.091 |
| C24-H61 | 1.091 |

| angle | value (degrees) |
| --- | --- |
| C1-S2-C3 | 100.6 |
| S2-C3-C4 | 113.4 |
| S2-C3-C20 | 106.7 |
| C4-C3-C20 | 119.7 |
| C3-C4-C5 | 120.4 |
| C4-C5-C6 | 108.6 |
| C4-C5-C8 | 116.7 |
| C6-C5-C8 | 108.3 |
| C5-C6-O7 | 123.5 |
| C5-C8-N9 | 107.5 |
| C5-C8-C10 | 113.5 |
| N9-C8-C10 | 112.8 |
| C8-C10-C11 | 115.2 |
| C10-C11-N12 | 107.8 |

## CS[C@@H]1C[C@H](C=O)[C@@H](N)C[C@@H](NC[C@@H]2CCCN2)C[C@H]1[Si](C)(C)C

| bond | length (Å) |
| --- | --- |
| C1-S2 | 1.798 |
| S2-C3 | 1.817 |
| C3-C4 | 1.533 |
| C4-C5 | 1.531 |
| C5-C6 | 1.521 |
| C6=O7 | 1.213 |
| C5-C8 | 1.525 |
| C8-N9 | 1.468 |
| C8-C10 | 1.539 |
| C10-C11 | 1.526 |
| C11-N12 | 1.460 |
| N12-C13 | 1.454 |
| C13-C14 | 1.511 |
| C14-C15 | 1.537 |
| C15-C16 | 1.545 |
| C16-C17 | 1.543 |
| C17-N18 | 1.466 |
| C11-C19 | 1.527 |
| C19-C20 | 1.544 |
| C20-Si21 | 1.902 |
| Si21-C22 | 1.874 |
| Si21-C23 | 1.867 |
| Si21-C24 | 1.872 |
| C20-C3 | 1.548 |
| N18-C14 | 1.469 |
| C1-H25 | 1.088 |
| C1-H26 | 1.089 |
| C1-H27 | 1.089 |
| C3-H28 | 1.097 |
| C4-H29 | 1.092 |
| C4-H30 | 1.091 |
| C5-H31 | 1.098 |
| C6-H32 | 1.098 |
| C8-H33 | 1.094 |
| N9-H34 | 1.012 |
| N9-H35 | 1.014 |
| C10-H36 | 1.094 |
| C10-H37 | 1.091 |
| C11-H38 | 1.106 |
| N12-H39 | 1.014 |
| C13-H40 | 1.105 |
| C13-H41 | 1.092 |
| C14-H42 | 1.094 |
| C15-H43 | 1.092 |
| C15-H44 | 1.089 |
| C16-H45 | 1.089 |
| C16-H46 | 1.089 |
| C17-H47 | 1.091 |
| C17-H48 | 1.088 |
| N18-H49 | 1.017 |
| C19-H50 | 1.095 |
| C19-H51 | 1.092 |
| C20-H52 | 1.097 |
| C22-H53 | 1.092 |
| C22-H54 | 1.092 |
| C22-H55 | 1.090 |
| C23-H56 | 1.090 |
| C23-H57 | 1.093 |
| C23-H58 | 1.089 |
| C24-H59 | 1.091 |
| C24-H60 | 1.091 |
| C24-H61 | 1.092 |

| angle | value (degrees) |
| --- | --- |
| C1-S2-C3 | 101.1 |
| S2-C3-C4 | 111.7 |
| S2-C3-C20 | 106.1 |
| C4-C3-C20 | 118.1 |
| C3-C4-C5 | 117.7 |
| C4-C5-C6 | 111.0 |
| C4-C5-C8 | 117.2 |
| C6-C5-C8 | 111.4 |
| C5-C6-O7 | 121.8 |
| C5-C8-N9 | 105.8 |
| C5-C8-C10 | 112.6 |
| N9-C8-C10 | 113.4 |
| C8-C10-C11 | 117.1 |
| C10-C11-N12 | 108.7 |

## CS[C@@H]1C[C@H](C=O)[C@@H](N)C[C@H](NC[C@@H]2CCCN2)C[C@H]1[Si](C)(C)C

| bond | length (Å) |
| --- | --- |
| C1-S2 | 1.799 |
| S2-C3 | 1.821 |
| C3-C4 | 1.541 |
| C4-C5 | 1.545 |
| C5-C6 | 1.511 |
| C6=O7 | 1.208 |
| C5-C8 | 1.536 |
| C8-N9 | 1.463 |
| C8-C10 | 1.534 |
| C10-C11 | 1.534 |
| C11-N12 | 1.462 |
| N12-C13 | 1.458 |
| C13-C14 | 1.521 |
| C14-C15 | 1.557 |
| C15-C16 | 1.532 |
| C16-C17 | 1.529 |
| C17-N18 | 1.463 |
| C11-C19 | 1.526 |
| C19-C20 | 1.539 |
| C20-Si21 | 1.913 |
| Si21-C22 | 1.869 |
| Si21-C23 | 1.874 |
| Si21-C24 | 1.873 |
| C20-C3 | 1.545 |
| N18-C14 | 1.471 |
| C1-H25 | 1.089 |
| C1-H26 | 1.087 |
| C1-H27 | 1.089 |
| C3-H28 | 1.091 |
| C4-H29 | 1.092 |
| C4-H30 | 1.092 |
| C5-H31 | 1.100 |
| C6-H32 | 1.107 |
| C8-H33 | 1.093 |
| N9-H34 | 1.013 |
| N9-H35 | 1.011 |
| C10-H36 | 1.090 |
| C10-H37 | 1.090 |
| C11-H38 | 1.094 |
| N12-H39 | 1.014 |
| C13-H40 | 1.096 |
| C13-H41 | 1.093 |
| C14-H42 | 1.092 |
| C15-H43 | 1.090 |
| C15-H44 | 1.091 |
| C16-H45 | 1.089 |
| C16-H46 | 1.091 |
| C17-H47 | 1.088 |
| C17-H48 | 1.093 |
| N18-H49 | 1.016 |
| C19-H50 | 1.091 |
| C19-H51 | 1.095 |
| C20-H52 | 1.100 |
| C22-H53 | 1.092 |
| C22-H54 | 1.088 |
| C22-H55 | 1.092 |
| C23-H56 | 1.089 |
| C23-H57 | 1.092 |
| C23-H58 | 1.092 |
| C24-H59 | 1.091 |
| C24-H60 | 1.091 |
| C24-H61 | 1.092 |

| angle | value (degrees) |
| --- | --- |
| C1-S2-C3 | 99.6 |
| S2-C3-C4 | 110.5 |
| S2-C3-C20 | 106.7 |
| C4-C3-C20 | 114.5 |
| C3-C4-C5 | 116.7 |
| C4-C5-C6 | 104.2 |
| C4-C5-C8 | 117.8 |
| C6-C5-C8 | 112.2 |
| C5-C6-O7 | 125.3 |
| C5-C8-N9 | 113.4 |
| C5-C8-C10 | 112.3 |
| N9-C8-C10 | 108.0 |
| C8-C10-C11 | 115.1 |
| C10-C11-N12 | 113.6 |

## CC(C)[C@@H]1CNCC[C@@H]1/N=C/[C@@H]1CCCO1

| bond | length (Å) |
| --- | --- |
| C1-C2 | 1.526 |
| C2-C3 | 1.528 |
| C2-C4 | 1.540 |
| C4-C5 | 1.531 |
| C5-N6 | 1.460 |
| N6-C7 | 1.459 |
| C7-C8 | 1.526 |
| C8-C9 | 1.530 |
| C9-N10 | 1.457 |
| N10=C11 | 1.266 |
| C11-C12 | 1.504 |
| C12-C13 | 1.532 |
| C13-C14 | 1.528 |
| C14-C15 | 1.517 |
| C15-O16 | 1.424 |
| C9-C4 | 1.535 |
| O16-C12 | 1.433 |
| C1-H17 | 1.090 |
| C1-H18 | 1.092 |
| C1-H19 | 1.090 |
| C2-H20 | 1.096 |
| C3-H21 | 1.091 |
| C3-H22 | 1.088 |
| C3-H23 | 1.091 |
| C4-H24 | 1.098 |
| C5-H25 | 1.091 |
| C5-H26 | 1.091 |
| N6-H27 | 1.014 |
| C7-H28 | 1.090 |
| C7-H29 | 1.091 |
| C8-H30 | 1.092 |
| C8-H31 | 1.094 |
| C9-H32 | 1.100 |
| C11-H33 | 1.097 |
| C12-H34 | 1.095 |
| C13-H35 | 1.089 |
| C13-H36 | 1.087 |
| C14-H37 | 1.090 |
| C14-H38 | 1.088 |
| C15-H39 | 1.095 |
| C15-H40 | 1.087 |

| angle | value (degrees) |
| --- | --- |
| C1-C2-C3 | 109.5 |
| C1-C2-C4 | 110.4 |
| C3-C2-C4 | 114.1 |
| C2-C4-C5 | 114.1 |
| C2-C4-C9 | 113.3 |
| C5-C4-C9 | 110.5 |
| C4-C5-N6 | 113.6 |
| C5-N6-C7 | 111.0 |
| N6-C7-C8 | 113.4 |
| C7-C8-C9 | 111.7 |
| C8-C9-N10 | 108.7 |
| C8-C9-C4 | 109.7 |
| N10-C9-C4 | 111.2 |
| C9-N10-C11 | 117.0 |